# Reaction thermochemistry (computed, gas phase, 298.15 K, ±0.04 eV)

reaction	type	heat of reaction (eV)
CC(C)CNC(=O)c1cccc(C2CC2)c1 + [H][H] (hydrogen) = CCCc1cccc(C(=O)NCC(C)C)c1	opening of the three-membered ring with hydrogen	-1.550
CC(C)CNC(=O)c1cccc(C2CC2)c1 + [H][H] (hydrogen) = CC(C)CNC(=O)c1cccc(C(C)C)c1	opening of the three-membered ring with hydrogen	-1.591
CC(C)CNC(=O)c1cccc(C2CC2)c1 + ClCl (chlorine) = CC(C)(Cl)CNC(=O)c1cccc(C2CC2)c1 + Cl (hydrogen chloride)	chlorination of a saturated carbon	-1.516
CC(C)CNC(=O)c1cccc(C2CC2)c1 + O[N+](=O)[O-] (nitric acid) = CC(C)CNC(=O)c1ccc([N+](=O)[O-])c(C2CC2)c1 + O (water)	nitration of the aromatic ring with nitric acid	-1.176
CC(C)CNC(=O)c1cccc(C2CC2)c1 + ClCl (chlorine) = CC(C)CNC(=O)c1cccc(C2CC2)c1Cl + Cl (hydrogen chloride)	chlorination of the aromatic ring	-1.154
CC(C)CNC(=O)c1cccc(C2CC2)c1 + ClCl (chlorine) = CC(C)C(Cl)NC(=O)c1cccc(C2CC2)c1 + Cl (hydrogen chloride)	chlorination of a saturated carbon	-1.351
CC(C)CNC(=O)c1cccc(C2CC2)c1 + O (water) = CC(C)CN + O=C(O)c1cccc(C2CC2)c1	hydrolysis of the C(=O)-N bond	0.267
CC(C)CNC(=O)c1cccc(C2CC2)c1 + C (methane) = CC(C)CNC=O + Cc1cccc(C2CC2)c1	exchange of groups with methane	0.381
CC(C)CNC(=O)c1cccc(CO)c1 + ClCl (chlorine) = CC(C)C(Cl)NC(=O)c1cccc(CO)c1 + Cl (hydrogen chloride)	chlorination of a saturated carbon	-1.373
CC(C)CNC(=O)c1cccc(CO)c1 + C (methane) = CC (ethane) + CCCNC(=O)c1cccc(CO)c1	exchange of groups with methane	0.188
CC(C)CNC(=O)c1cccc(CO)c1 + ClCl (chlorine) = CC(C)CNC(=O)c1cccc(CO)c1Cl + Cl (hydrogen chloride)	chlorination of the aromatic ring	-1.165
CC(C)CNC(=O)c1cccc(CO)c1 + ClCl (chlorine) = CC(C)CNC(=O)c1cc(CO)ccc1Cl + Cl (hydrogen chloride)	chlorination of the aromatic ring	-1.205
CC(C)CNC(=O)c1cccc(CO)c1 = CC(C)CNC(=O)c1cccc(C=O)c1 + [H][H] (hydrogen)	loss of hydrogen from the alcohol	0.582
CC(C)CNC(=O)c1cccc(CO)c1 + ClCl (chlorine) = CC(CCl)CNC(=O)c1cccc(CO)c1 + Cl (hydrogen chloride)	chlorination of a saturated carbon	-1.266
CC(C)CNC(=O)c1cccc(CO)c1 + O[N+](=O)[O-] (nitric acid) = CC(C)CNC(=O)c1cc(CO)cc([N+](=O)[O-])c1 + O (water)	nitration of the aromatic ring with nitric acid	-1.310
CC(C)CNC(=O)c1cccc(CO)c1 + O[N+](=O)[O-] (nitric acid) = CC(C)CNC(=O)c1cc(CO)ccc1[N+](=O)[O-] + O (water)	nitration of the aromatic ring with nitric acid	-1.110
CC(C)CNC(=O)c1cccc(Cl)c1 + ClCl (chlorine) = CC(C)(Cl)CNC(=O)c1cccc(Cl)c1 + Cl (hydrogen chloride)	chlorination of a saturated carbon	-1.507
CC(C)CNC(=O)c1cccc(Cl)c1 + O[N+](=O)[O-] (nitric acid) = CC(C)CNC(=O)c1cc(Cl)ccc1[N+](=O)[O-] + O (water)	nitration of the aromatic ring with nitric acid	-1.085
CC(C)CNC(=O)c1cccc(Cl)c1 + O[N+](=O)[O-] (nitric acid) = CC(C)CNC(=O)c1cc(Cl)cc([N+](=O)[O-])c1 + O (water)	nitration of the aromatic ring with nitric acid	-1.242
CC(C)CNC(=O)c1cccc(Cl)c1 + ClCl (chlorine) = CC(C)CNC(=O)c1cc(Cl)cc(Cl)c1 + Cl (hydrogen chloride)	chlorination of the aromatic ring	-1.213
CC(C)CNC(=O)c1cccc(Cl)c1 + ClCl (chlorine) = CC(C)CNC(=O)c1cc(Cl)ccc1Cl + Cl (hydrogen chloride)	chlorination of the aromatic ring	-1.145
CC(C)CNC(=O)c1cccc(Cl)c1 + C (methane) = CC(C)CNC=O + Cc1cccc(Cl)c1	exchange of groups with methane	0.345
CC(C)CNC(=O)c1cccc(Cl)c1 + O (water) = CC(C)CN + O=C(O)c1cccc(Cl)c1	hydrolysis of the C(=O)-N bond	0.290
CC(C)CNC(=O)c1cccc(Cl)c1 + ClCl (chlorine) = CC(C)C(Cl)NC(=O)c1cccc(Cl)c1 + Cl (hydrogen chloride)	chlorination of a saturated carbon	-1.350
CC(C)CNC(=O)c1cccc(F)c1 + ClCl (chlorine) = CC(C)CNC(=O)c1ccc(Cl)c(F)c1 + Cl (hydrogen chloride)	chlorination of the aromatic ring	-1.152
CC(C)CNC(=O)c1cccc(F)c1 + ClCl (chlorine) = CC(C)(Cl)CNC(=O)c1cccc(F)c1 + Cl (hydrogen chloride)	chlorination of a saturated carbon	-1.512
CC(C)CNC(=O)c1cccc(F)c1 + ClCl (chlorine) = CC(C)CNC(=O)c1cc(F)ccc1Cl + Cl (hydrogen chloride)	chlorination of the aromatic ring	-1.157
CC(C)CNC(=O)c1cccc(F)c1 + C (methane) = CC(C)C (isobutane) + CNC(=O)c1cccc(F)c1	exchange of groups with methane	0.219
CC(C)CNC(=O)c1cccc(F)c1 + O[N+](=O)[O-] (nitric acid) = CC(C)CNC(=O)c1ccc([N+](=O)[O-])c(F)c1 + O (water)	nitration of the aromatic ring with nitric acid	-0.977
CC(C)CNC(=O)c1cccc(F)c1 + ClCl (chlorine) = CC(C)C(Cl)NC(=O)c1cccc(F)c1 + Cl (hydrogen chloride)	chlorination of a saturated carbon	-1.340
CC(C)CNC(=O)c1cccc(F)c1 + O[N+](=O)[O-] (nitric acid) = CC(C)CNC(=O)c1cc(F)cc([N+](=O)[O-])c1 + O (water)	nitration of the aromatic ring with nitric acid	-1.249
CC(C)CNC(=O)c1cccc(F)c1 + O (water) = CC(C)CN + O=C(O)c1cccc(F)c1	hydrolysis of the C(=O)-N bond	0.290